Geometry (calculated, gas phase, Å, at the energy minimum)

44
C14H22ClNO5S
C 0.1485 1.2879 -3.2412
H -2.5773 1.6574 -1.5195
H -0.9264 -0.1978 -4.3828
C -1.2764 -1.8404 1.7285
H -1.7626 -3.9209 3.2429
H -1.8740 0.6133 0.9392
C -1.2266 0.0904 0.2368
O -0.8690 -3.1007 1.5558
H -2.0581 2.6264 -0.1369
H 2.5032 -0.6229 1.7179
C -0.6332 1.1296 -0.7292
H 2.3164 1.3379 -3.2751
H 1.5498 1.5815 -4.8482
H 1.2184 -0.4110 4.1897
H 1.6061 -0.0338 -4.1274
C 0.4551 -0.1132 2.1868
H -0.9752 1.4266 -5.0800
C 1.8557 0.2531 1.7189
H 1.0392 -1.9066 3.2689
C -1.7252 2.1516 -1.0596
H 1.9535 0.1773 -0.4175
H -2.7161 -4.0226 1.7524
N 2.5080 1.1721 2.7260
H 0.3310 -1.4081 0.4063
S 0.6925 2.1554 0.0130
H -0.3793 -1.0905 3.9428
O -2.2508 -1.5271 2.3636
H -1.2591 -5.0398 1.9427
C -1.7148 -4.0833 2.1693
C 0.5878 -0.9344 3.4729
C -1.0106 0.8630 -4.1486
H 2.9261 1.4549 0.2913
C 1.4895 1.0264 -3.9129
C 0.0468 0.5014 -1.9478
O 1.8219 2.0277 3.2597
O 3.7096 1.0253 2.8961
O 0.5492 -0.6011 -1.8536
H -0.0683 0.8144 2.4194
C -0.3338 -0.8516 1.0631
C 1.9700 0.9368 0.3617
H -1.3630 2.9306 -1.7243
H -1.9810 1.0313 -3.6842
H 0.0625 2.3507 -3.0201
Cl -2.3602 -0.9168 -0.7566
SMILES: COC(=O)[C@@H]1[C@@H](C)[C@H]([N+](=O)[O-])CS[C@@](C)(C(=O)C(C)C)[C@H]1Cl

44
C14H22ClNO5S
H -1.6913 4.2651 -2.3779
H -1.1185 -1.9837 2.4998
C -1.2679 2.2276 -0.6627
H -2.9180 3.4906 -3.3896
C -3.5973 3.0893 -0.7616
H -0.4190 -1.9086 -0.4672
O -0.8691 3.1302 0.0349
C -0.3855 -1.9343 1.6974
O 1.7406 -1.6187 -1.0556
H 2.2519 0.3249 1.4173
H 4.2452 -2.1177 -1.2809
H 2.0504 -0.4127 3.6111
N 0.2001 -3.3248 1.6896
H 5.0201 -2.5837 0.2600
H -3.9171 2.4560 0.0656
H 0.9589 -1.7431 3.9923
H -3.2584 4.0399 -0.3547
H 2.2963 -1.9890 2.8618
H 0.0888 -0.6600 -2.0625
H -1.2767 2.8425 -3.3396
O -0.4984 -4.2136 2.1516
H 0.4580 1.6751 0.9917
Cl 1.9481 1.8495 -0.7732
O 1.3037 -3.4871 1.1926
C 1.5423 -1.2807 3.1950
H -4.4562 3.2696 -1.4068
H 3.5137 -3.3852 -0.2740
C 1.4429 -0.1911 0.8976
C -0.5753 0.8330 -0.6401
C -0.3952 0.3096 -2.0649
H -1.9108 -2.4912 0.2882
C 2.1591 -1.1641 -0.0203
C -2.0605 3.3077 -2.7434
H 0.0010 -0.0400 2.4243
C 0.7075 0.9714 0.2006
C 0.6325 -0.8474 2.0453
H -2.8245 1.4654 -1.9280
S -1.8585 -0.1316 0.2576
H 0.2388 0.9878 -2.6329
C -2.4782 2.4304 -1.5617
O 3.3610 -1.4622 0.4794
H -1.3593 0.2260 -2.5583
C -1.1044 -1.7637 0.3651
C 4.0794 -2.4575 -0.2626
SMILES: COC(=O)[C@@H]1[C@H](C)[C@H]([N+](=O)[O-])CS[C@@](C)(C(=O)C(C)C)[C@@H]1Cl